## Reaction enthalpies from bond strengths, calculated (gas phase, 298.15 K, bond dissociation enthalpies in kcal/mol, ±0.5 kcal/mol)

NCC=CC(F)C=O + ClCl -> Cl + NC(Cl)C=CC(F)C=O; broken H-C in NCC=CC(F)C=O 75.5, Cl-Cl in ClCl 57.8; formed H-Cl in Cl 103.0, C-Cl in NC(Cl)C=CC(F)C=O 64.1; ΔH 133.3 - 167.1 = -33.8 kcal/mol